Calculated bonds broken and formed (isolated molecules, 298.15 K, bond dissociation enthalpies in kJ/mol, ±2 kJ/mol):

COC1CC(=O)NC1=O + S -> O=C1CC(S)C(=O)N1 + CO; broken C-O in COC1CC(=O)NC1=O 327.8, S-H in S 380.5; formed C-S in O=C1CC(S)C(=O)N1 282.2, O-H in CO 438.1; ΔH 708.3 - 720.3 = -12.0 kJ/mol